Calculated positions (Å), a relaxed molecule. Atoms in the order of the SMILES, hydrogens last

atom x y z
C1 2.22 -0.39 -0.89
N2 1.77 -0.50 0.48
C3 0.64 -1.26 0.69
C4 -0.03 -2.00 -0.20
C5 -1.26 -2.77 0.19
C6 -2.47 -1.95 -0.15
O7 -2.96 -1.10 0.56
O8 -2.94 -2.22 -1.39
C9 1.79 0.77 1.21
C10 0.88 1.81 0.63
C11 -0.49 1.80 0.54
C12 -1.01 2.93 -0.14
C13 -0.03 3.79 -0.56
S14 1.53 3.21 -0.13
H15 2.44 -1.39 -1.27
H16 1.48 0.08 -1.54
H17 3.14 0.19 -0.92
H18 0.29 -1.24 1.72
H19 0.25 -2.02 -1.25
H20 -1.31 -3.73 -0.32
H21 -1.27 -2.93 1.27
H22 -3.67 -1.60 -1.54
H23 1.50 0.55 2.24
H24 2.81 1.13 1.23
H25 -1.11 1.00 0.93
H26 -2.06 3.11 -0.31
H27 -0.13 4.72 -1.09

Bonds of each atom but hydrogen, with their lengths:
C1: N2 1.45, H15 1.09, H16 1.09, H17 1.09
N2: C1 1.45, C3 1.38, C9 1.46
C3: N2 1.38, C4 1.34, H18 1.09
C4: C3 1.34, C5 1.50, H19 1.09
C5: C4 1.50, C6 1.50, H20 1.09, H21 1.09
C6: C5 1.50, O7 1.21, O8 1.35
O7: C6 1.21
O8: C6 1.35, H22 0.97
C9: N2 1.46, C10 1.50, H23 1.09, H24 1.08
C10: C9 1.50, C11 1.37, S14 1.72
C11: C10 1.37, C12 1.42, H25 1.08
C12: C11 1.42, C13 1.37, H26 1.08
C13: C12 1.37, S14 1.72, H27 1.08
S14: C10 1.72, C13 1.72

Double bonds: C3=C4, C6=O7
Aromatic bonds: C10:C11, C10:S14, C11:C12, C12:C13, C13:S14

C3=C4 E: N2 and C5 on opposite sides

SMILES: CN(/C=C/CC(=O)O)Cc1cccs1